## Calculated binding of pairs of molecules (gas phase, best geometry found, against the relaxed molecules far apart, ±0.004 eV)

pair: binding energy (eV) | closest contact
- CC#CC1=CC1 with fluoromethane (CF): 0.121 | H···F 2.49 Å
- O=C(Br)C[SiH3] with methyl formate (COC=O): 0.233 | O···H 2.50 Å
- NCC=C=O with formamide (NC=O): 0.398 | N···H 2.01 Å
- [C-]#[N+]CC#CC with dimethylamine (CNC): 0.238 | H···N 2.25 Å